Conformers, calculated (gas phase, atoms numbered as in the SMILES, hydrogens last, machine-learned potential, ±0.1 kcal/mol)

CC(C)(C)C/C=C\c1cccc(S)c1

conformer: shape, energy above the lowest (kcal/mol)
- 1: C1-C2-C5-C6 58°; C2-C5-C6-C7 109°; C6-C7-C8-C9 -128°; C11-C12-S13-H31 -180°, 0.00
- 2: C1-C2-C5-C6 64°; C2-C5-C6-C7 -109°; C6-C7-C8-C9 128°; C11-C12-S13-H31 1°, 0.01
- 3: C1-C2-C5-C6 64°; C2-C5-C6-C7 137°; C6-C7-C8-C9 -143°; C11-C12-S13-H31 178°, 0.03
- 4: C1-C2-C5-C6 -177°; C2-C5-C6-C7 -107°; C6-C7-C8-C9 -53°; C11-C12-S13-H31 -180°, 0.09
- 5: C1-C2-C5-C6 -176°; C2-C5-C6-C7 -126°; C6-C7-C8-C9 51°; C11-C12-S13-H31 179°, 0.42

c1ccc(COc2cnccn2)cc1

- 1: C3-C4-C5-O6 120°; C4-C5-O6-C7 -75°; C5-O6-C7-C8 175°, 0.00
- 2: C3-C4-C5-O6 -66°; C4-C5-O6-C7 -79°; C5-O6-C7-C8 177°, 0.03
- 3: C3-C4-C5-O6 -89°; C4-C5-O6-C7 180°; C5-O6-C7-C8 -180°, 0.26
- 4: C3-C4-C5-O6 -102°; C4-C5-O6-C7 -179°; C5-O6-C7-C8 179°, 0.27

COC(=O)c1ccnc2c1CCN2

- 1: C1-O2-C3-O4 0°; O2-C3-C5-C6 -3°, 0.00
- 2: C1-O2-C3-O4 0°; O2-C3-C5-C6 175°, 0.55